**Proton affinities (computed, gas phase, 298.15 K, machine-learned potential, ±0.03 eV)**

CN(C)c1cc(O)cc(C(F)(F)F)n1:

ion formed,atom,proton affinity (eV)
CN(C)c1cc(O)cc(C(F)(F)F)[nH+]1,N,9.783
C[NH+](C)c1cc(O)cc(C(F)(F)F)n1,N,9.413
CN(C)c1cc([OH2+])cc(C(F)(F)F)n1,O,7.424

CN(C)c1cc(S)nc(CN)c1:

ion formed,atom,proton affinity (eV)
CN(C)c1cc(S)[nH+]c(CN)c1,N,10.577
CN(C)c1cc(S)nc(C[NH3+])c1,N,10.142
C[NH+](C)c1cc(S)nc(CN)c1,N,9.523
CN(C)c1cc([SH2+])nc(CN)c1,S,8.622

CN(C)c1cc([N+](=O)[O-])cc(Br)n1:

ion formed,atom,proton affinity (eV)
CN(C)c1cc([N+](=O)[O-])cc(Br)[nH+]1,N,9.380
C[NH+](C)c1cc([N+](=O)[O-])cc(Br)n1,N,9.062

CN(C)c1cc([N+](=O)[O-])nc(S(C)(=O)=O)c1:

ion formed,atom,proton affinity (eV)
CN(C)c1cc([N+](=O)[O-])[nH+]c(S(C)(=O)=O)c1,N,9.530
CN(C)c1cc([N+](=O)[O-])nc(S(C)(=O)=[OH+])c1,O,8.759
C[NH+](C)c1cc([N+](=O)[O-])nc(S(C)(=O)=O)c1,N,8.661

COC(=O)c1cc(C(C)(C)C)cc(Br)n1:

ion formed,atom,proton affinity (eV)
COC(=O)c1cc(C(C)(C)C)cc(Br)[nH+]1,N,9.797
COC(=[OH+])c1cc(C(C)(C)C)cc(Br)n1,O,9.197